# Conformers of CS(=O)(=O)BCCCO (calculated, gas phase, atoms numbered as in the SMILES, hydrogens last, from a machine-learned potential, ±0.1 kcal/mol)

conformer: shape, relative energy (kcal/mol)
- 1: C1-S2-B5-C6 163°; S2-B5-C6-C7 142°; B5-C6-C7-C8 170°; C6-C7-C8-O9 -63°; C7-C8-O9-H20 173°, 0.00
- 2: C1-S2-B5-C6 164°; S2-B5-C6-C7 140°; B5-C6-C7-C8 -67°; C6-C7-C8-O9 179°; C7-C8-O9-H20 177°, 0.44
- 3: C1-S2-B5-C6 -167°; S2-B5-C6-C7 -127°; B5-C6-C7-C8 -171°; C6-C7-C8-O9 61°; C7-C8-O9-H20 71°, 0.56